Reaction thermochemistry (calculated, isolated molecules, 298.15 K, machine-learned potential, ±1 kcal/mol):

reaction: type, heat of reaction (kcal/mol)
COC(=O)c1cc(NC(C)=O)cc(C(N)=O)c1 + chlorine (ClCl) ⇌ COC(=O)c1cc(NC(=O)CCl)cc(C(N)=O)c1 + hydrogen chloride (Cl): chlorination of a saturated carbon, -25.7